**Conformers of C=CC[C@H](NC(F)(F)F)C(=O)O, calculated (gas phase, atoms numbered as in the SMILES, hydrogens last, machine-learned potential, ±0.4 kJ/mol)**

| conformer | shape | relative energy (kJ/mol) |
| --- | --- | --- |
| 1 | C1-C2-C3-C4 -109°; C2-C3-C4-N5 61°; C3-C4-N5-C6 154°; C4-N5-C6-F7 51°; C3-C4-C10-O11 99° | 0.0 |
| 2 | C1-C2-C3-C4 -123°; C2-C3-C4-N5 -66°; C3-C4-N5-C6 148°; C4-N5-C6-F7 51°; C3-C4-C10-O11 98° | 0.3 |
| 3 | C1-C2-C3-C4 -108°; C2-C3-C4-N5 61°; C3-C4-N5-C6 159°; C4-N5-C6-F7 171°; C3-C4-C10-O11 -78° | 5.2 |
| 4 | C1-C2-C3-C4 112°; C2-C3-C4-N5 61°; C3-C4-N5-C6 151°; C4-N5-C6-F7 52°; C3-C4-C10-O11 -70° | 6.5 |